# Interaction energies of C=C(O)CCl and O=c1cc[nH]c(=O)[nH]1, H···O (computed, gas phase, molecules kept rigid in the shapes that they have in contact, zero with the same shapes far apart, ±0.1 kcal/mol)

distance (Å): energy (kcal/mol)
- 1.40: -6.5
- 1.60: -13.9
- 1.80: -15.5
- 2.00: -14.6
- 2.20: -12.7
- 2.50: -9.7
- 2.80: -7.2
- 3.30: -4.3
- 3.80: -2.7
- 4.80: -1.2
- 5.80: -0.6
- 7.80: -0.2